Computed acidities (gas phase, 298.15 K, machine-learned potential, ±0.5 kcal/mol):

**CC(=O)NCC(=O)C=CCS**

ion formed	atom	deprotonation enthalpy (kcal/mol)
CC(=O)NCC(=O)C=CC[S-]	S	337.9
CC(=O)N[CH-]C(=O)C=CCS	C	342.1
CC(=O)[N-]CC(=O)C=CCS	N	349.7
[CH2-]C(=O)NCC(=O)C=CCS	C	367.9

**CC(=O)NCC(=O)C=CC[N+](=O)[O-]**

ion formed	atom	deprotonation enthalpy (kcal/mol)
CC(=O)NCC(=O)C=C[CH-][N+](=O)[O-]	C	319.2
CC(=O)N[CH-]C(=O)C=CC[N+](=O)[O-]	C	336.7
CC(=O)[N-]CC(=O)C=CC[N+](=O)[O-]	N	345.0
[CH2-]C(=O)NCC(=O)C=CC[N+](=O)[O-]	C	364.0

**CC(=O)NCC=CC(=O)CBr**

ion formed	atom	deprotonation enthalpy (kcal/mol)
CC(=O)NCC=CC(=O)[CH-]Br	C	340.8
CC(=O)[N-]CC=CC(=O)CBr	N	348.4
[CH2-]C(=O)NCC=CC(=O)CBr	C	367.7

**CC(=O)NCC=CC(=O)CC#N**

ion formed	atom	deprotonation enthalpy (kcal/mol)
CC(=O)NCC=CC(=O)[CH-]C#N	C	324.4
CC(=O)[N-]CC=CC(=O)CC#N	N	343.3
[CH2-]C(=O)NCC=CC(=O)CC#N	C	363.0